Effects of one substituent (calculated, isolated molecules, 298.15 K, machine-learned potential, ±0.02 eV)

**Bond dissociation enthalpy**

substituent,molecule,product,bond dissociation enthalpy (eV)
hydroxy,CS(=O)(=O)c1csc(O)n1,CS(=O)(=O)c1[c]sc(O)n1 + [H],5.134
vinyl,C=Cc1nc(S(C)(=O)=O)cs1,C=Cc1nc(S(C)(=O)=O)[c]s1 + [H],5.224
bromo,CS(=O)(=O)c1csc(Br)n1,CS(=O)(=O)c1[c]sc(Br)n1 + [H],5.228
chloro,CS(=O)(=O)c1csc(Cl)n1,CS(=O)(=O)c1[c]sc(Cl)n1 + [H],5.232
aminomethyl,CS(=O)(=O)c1csc(CN)n1,CS(=O)(=O)c1[c]sc(CN)n1 + [H],5.232
benzyl,CS(=O)(=O)c1csc(Cc2ccccc2)n1,CS(=O)(=O)c1[c]sc(Cc2ccccc2)n1 + [H],5.235
acetamido,CC(=O)Nc1nc(S(C)(=O)=O)cs1,CC(=O)Nc1nc(S(C)(=O)=O)[c]s1 + [H],5.239
acetyl,CC(=O)c1nc(S(C)(=O)=O)cs1,CC(=O)c1nc(S(C)(=O)=O)[c]s1 + [H],5.239
methyl,Cc1nc(S(C)(=O)=O)cs1,Cc1nc(S(C)(=O)=O)[c]s1 + [H],5.239
acetoxy,CC(=O)Oc1nc(S(C)(=O)=O)cs1,CC(=O)Oc1nc(S(C)(=O)=O)[c]s1 + [H],5.240
ethyl,CCc1nc(S(C)(=O)=O)cs1,CCc1nc(S(C)(=O)=O)[c]s1 + [H],5.240
ethynyl,C#Cc1nc(S(C)(=O)=O)cs1,C#Cc1nc(S(C)(=O)=O)[c]s1 + [H],5.240
formyl,CS(=O)(=O)c1csc(C=O)n1,CS(=O)(=O)c1[c]sc(C=O)n1 + [H],5.241
phenyl,CS(=O)(=O)c1csc(-c2ccccc2)n1,CS(=O)(=O)c1[c]sc(-c2ccccc2)n1 + [H],5.242
tert-butyl,CC(C)(C)c1nc(S(C)(=O)=O)cs1,CC(C)(C)c1nc(S(C)(=O)=O)[c]s1 + [H],5.243
methylthio,CSc1nc(S(C)(=O)=O)cs1,CSc1nc(S(C)(=O)=O)[c]s1 + [H],5.245
isopropyl,CC(C)c1nc(S(C)(=O)=O)cs1,CC(C)c1nc(S(C)(=O)=O)[c]s1 + [H],5.245
methoxycarbonyl,COC(=O)c1nc(S(C)(=O)=O)cs1,COC(=O)c1nc(S(C)(=O)=O)[c]s1 + [H],5.245
dimethylamino,CN(C)c1nc(S(C)(=O)=O)cs1,CN(C)c1nc(S(C)(=O)=O)[c]s1 + [H],5.246
cyclopropyl,CS(=O)(=O)c1csc(C2CC2)n1,CS(=O)(=O)c1[c]sc(C2CC2)n1 + [H],5.246
nitro,CS(=O)(=O)c1csc([N+](=O)[O-])n1,CS(=O)(=O)c1[c]sc([N+](=O)[O-])n1 + [H],5.247
H,CS(=O)(=O)c1cscn1,CS(=O)(=O)c1[c]scn1 + [H],5.247
methoxy,COc1nc(S(C)(=O)=O)cs1,COc1nc(S(C)(=O)=O)[c]s1 + [H],5.248
carbamoyl,CS(=O)(=O)c1csc(C(N)=O)n1,CS(=O)(=O)c1[c]sc(C(N)=O)n1 + [H],5.249
methylsulfonyl,CS(=O)(=O)c1csc(S(C)(=O)=O)n1,CS(=O)(=O)c1[c]sc(S(C)(=O)=O)n1 + [H],5.249
hydroxymethyl,CS(=O)(=O)c1csc(CO)n1,CS(=O)(=O)c1[c]sc(CO)n1 + [H],5.250
cyano,CS(=O)(=O)c1csc(C#N)n1,CS(=O)(=O)c1[c]sc(C#N)n1 + [H],5.252
mercapto,CS(=O)(=O)c1csc(S)n1,CS(=O)(=O)c1[c]sc(S)n1 + [H],5.254
amino,CS(=O)(=O)c1csc(N)n1,CS(=O)(=O)c1[c]sc(N)n1 + [H],5.255
carboxy,CS(=O)(=O)c1csc(C(=O)O)n1,CS(=O)(=O)c1[c]sc(C(=O)O)n1 + [H],5.258
fluoro,CS(=O)(=O)c1csc(F)n1,CS(=O)(=O)c1[c]sc(F)n1 + [H],5.259
trifluoromethyl,CS(=O)(=O)c1csc(C(F)(F)F)n1,CS(=O)(=O)c1[c]sc(C(F)(F)F)n1 + [H],5.271

**Deprotonation enthalpy**

substituent,molecule,product,deprotonation enthalpy (eV)
carboxy,NS(=O)(=O)CC(=O)O,[NH-]S(=O)(=O)CC(=O)O,14.250
nitro,NS(=O)(=O)C[N+](=O)[O-],[NH-]S(=O)(=O)C[N+](=O)[O-],14.319
methylsulfonyl,CS(=O)(=O)CS(N)(=O)=O,CS(=O)(=O)CS([NH-])(=O)=O,14.447
trifluoromethoxy,NS(=O)(=O)COC(F)(F)F,[NH-]S(=O)(=O)COC(F)(F)F,14.478
4-nitrophenyl,NS(=O)(=O)Cc1ccc([N+](=O)[O-])cc1,[NH-]S(=O)(=O)Cc1ccc([N+](=O)[O-])cc1,14.484
carbamoyl,NC(=O)CS(N)(=O)=O,[NH-]S(=O)(=O)CC(N)=O,14.496
4-cyanophenyl,N#Cc1ccc(CS(N)(=O)=O)cc1,N#Cc1ccc(CS([NH-])(=O)=O)cc1,14.511
trifluoromethyl,NS(=O)(=O)CC(F)(F)F,[NH-]S(=O)(=O)CC(F)(F)F,14.549
bromo,NS(=O)(=O)CBr,[NH-]S(=O)(=O)CBr,14.609
4-(trifluoromethyl)phenyl,NS(=O)(=O)Cc1ccc(C(F)(F)F)cc1,[NH-]S(=O)(=O)Cc1ccc(C(F)(F)F)cc1,14.614
difluoromethyl,NS(=O)(=O)CC(F)F,[NH-]S(=O)(=O)CC(F)F,14.642
2-hydroxyethyl,NS(=O)(=O)CCCO,[NH-]S(=O)(=O)CCCO,14.646
4-pyridyl,NS(=O)(=O)Cc1ccncc1,[NH-]S(=O)(=O)Cc1ccncc1,14.649
chloromethyl,NS(=O)(=O)CCCl,[NH-]S(=O)(=O)CCCl,14.652
hydroxymethyl,NS(=O)(=O)CCO,[NH-]S(=O)(=O)CCO,14.659
phenoxy,NS(=O)(=O)COc1ccccc1,[NH-]S(=O)(=O)COc1ccccc1,14.671
dihydroxyboryl,NS(=O)(=O)CB(O)O,[NH-]S(=O)(=O)CB(O)O,14.698
4-chlorophenyl,NS(=O)(=O)Cc1ccc(Cl)cc1,[NH-]S(=O)(=O)Cc1ccc(Cl)cc1,14.710
fluoromethyl,NS(=O)(=O)CCF,[NH-]S(=O)(=O)CCF,14.745
mercapto,NS(=O)(=O)CS,[NH-]S(=O)(=O)CS,14.747
4-fluorophenyl,NS(=O)(=O)Cc1ccc(F)cc1,[NH-]S(=O)(=O)Cc1ccc(F)cc1,14.755
ethynyl,C#CCS(N)(=O)=O,C#CCS([NH-])(=O)=O,14.769
methoxycarbonyl,COC(=O)CS(N)(=O)=O,COC(=O)CS([NH-])(=O)=O,14.801
2-furyl,NS(=O)(=O)Cc1ccco1,[NH-]S(=O)(=O)Cc1ccco1,14.816
2-oxopropyl,CC(=O)CCS(N)(=O)=O,CC(=O)CCS([NH-])(=O)=O,14.817
methylthio,CSCS(N)(=O)=O,CSCS([NH-])(=O)=O,14.818
silyl,NS(=O)(=O)C[SiH3],[NH-]S(=O)(=O)C[SiH3],14.847
dimethylphosphino,CP(C)CS(N)(=O)=O,CP(C)CS([NH-])(=O)=O,14.864
4-methylphenyl,Cc1ccc(CS(N)(=O)=O)cc1,Cc1ccc(CS([NH-])(=O)=O)cc1,14.885
methoxy,COCS(N)(=O)=O,COCS([NH-])(=O)=O,14.895
vinyl,C=CCS(N)(=O)=O,C=CCS([NH-])(=O)=O,14.923
dimethylamino,CN(C)CS(N)(=O)=O,CN(C)CS([NH-])(=O)=O,14.927
4-aminophenyl,Nc1ccc(CS(N)(=O)=O)cc1,[NH-]S(=O)(=O)Cc1ccc(N)cc1,14.936
isopropenyl,C=C(C)CS(N)(=O)=O,C=C(C)CS([NH-])(=O)=O,14.938
tert-butyl,CC(C)(C)CS(N)(=O)=O,CC(C)(C)CS([NH-])(=O)=O,14.966
isopropyl,CC(C)CS(N)(=O)=O,CC(C)CS([NH-])(=O)=O,14.973
methoxymethyl,COCCS(N)(=O)=O,COCCS([NH-])(=O)=O,14.983
cyclopropyl,NS(=O)(=O)CC1CC1,[NH-]S(=O)(=O)CC1CC1,14.996
ethyl,CCCS(N)(=O)=O,CCCS([NH-])(=O)=O,15.016
H,CS(N)(=O)=O,CS([NH-])(=O)=O,15.033

**Imine formation with methylamine with CN**

substituent,molecule,product,reaction enthalpy (eV)
methylsulfonyl,Cc1ccc(C(=O)CS(C)(=O)=O)cc1,CN=C(CS(C)(=O)=O)c1ccc(C)cc1 + O,-0.043
chloro,Cc1ccc(C(=O)CCl)cc1,CN=C(CCl)c1ccc(C)cc1 + O,-0.036
4-pyridyl,Cc1ccc(C(=O)Cc2ccncc2)cc1,CN=C(Cc1ccncc1)c1ccc(C)cc1 + O,-0.013
4-fluorophenyl,Cc1ccc(C(=O)Cc2ccc(F)cc2)cc1,CN=C(Cc1ccc(F)cc1)c1ccc(C)cc1 + O,-0.004
acetoxy,CC(=O)OCC(=O)c1ccc(C)cc1,CN=C(COC(C)=O)c1ccc(C)cc1 + O,0.006
methylsulfinyl,Cc1ccc(C(=O)CS(C)=O)cc1,CN=C(CS(C)=O)c1ccc(C)cc1 + O,0.022
H,CC(=O)c1ccc(C)cc1,CN=C(C)c1ccc(C)cc1 + O,0.029
cyclobutyl,Cc1ccc(C(=O)CC2CCC2)cc1,CN=C(CC1CCC1)c1ccc(C)cc1 + O,0.050